Computed reaction thermochemistry (gas phase, 298.15 K, ±3 kJ/mol):

| reaction | heat of reaction (kJ/mol) | ΔG (kJ/mol) |
| --- | --- | --- |
| C=CC1CCC(C(=O)OC)CC1 + Br = COC(=O)C1CCC(C(C)Br)CC1 | -80 | -33 |
| C=CC1CCC(C(=O)OC)CC1 + [H][H] = CCC1CCC(C(=O)OC)CC1 | -125 | -88 |
| C=CC1CCC(C(=O)OC)CC1 + BrBr = COC(=O)C1CCC(C(Br)CBr)CC1 | -116 | -66 |
| C=CC1CCC(C(=O)OC)CC1 + Cl = COC(=O)C1CCC(C(C)Cl)CC1 | -72 | -25 |